# Conformers, calculated (gas phase, atoms numbered as in the SMILES, hydrogens last, ±0.1 kcal/mol)

## O=C(O)c1cccnc1C1CC1

conformer: shape, relative energy (kcal/mol)
1: O1-C2-O3-H13 1°; O1-C2-C4-C5 -164°; N8-C9-C10-C11 35°, 0.00
2: O1-C2-O3-H13 1°; O1-C2-C4-C5 23°; N8-C9-C10-C11 -30°, 1.07
3: O1-C2-O3-H13 -179°; O1-C2-C4-C5 30°; N8-C9-C10-C11 2°, 4.34
4: O1-C2-O3-H13 173°; O1-C2-C4-C5 136°; N8-C9-C10-C11 33°, 5.40

## CN(C)[C@@H]1C[C@@H]2CCC[C@@H]2[C@@H]2[C@H](CC[C@@H]2Br)C1

1: C1-N2-C4-C5 -73°, 0.00
2: C1-N2-C4-C5 161°, 1.35
3: C1-N2-C4-C5 -75°, 1.50
4: C1-N2-C4-C5 165°, 2.90
5: C1-N2-C4-C5 -75°, 3.79

## CN(C)[C@@H]1C[C@@H]2CCC[C@@H]2[C@H]2[C@H](CC[C@H]2Br)C1

1: C1-N2-C4-C5 69°, 0.00
2: C1-N2-C4-C5 -163°, 1.65
3: C1-N2-C4-C5 55°, 2.52
4: C1-N2-C4-C5 -76°, 2.63
5: C1-N2-C4-C5 -164°, 2.65

## CN(C)[C@@H]1C[C@@H]2CCC[C@H]2[C@@H]2[C@@H](CC[C@@H]2Br)C1

1: C1-N2-C4-C5 56°, 0.00
2: C1-N2-C4-C5 -163°, 0.01
3: C1-N2-C4-C5 -62°, 1.59
4: C1-N2-C4-C5 -57°, 2.33
5: C1-N2-C4-C5 -155°, 3.24